## Proton affinities of CNc1ccc(C)cc1 (computed, gas phase, 298.15 K, ±0.02 eV)

| ion formed | atom | proton affinity (eV) |
| --- | --- | --- |
| C[NH2+]c1ccc(C)cc1 | N | 9.568 |